Proton affinities (computed, gas phase, 298.15 K, ±1.8 kJ/mol)

C#CCC(=O)CC(N)=O

ion formed: atom; proton affinity (kJ/mol)
C#CCC(=O)CC(N)=[OH+]: O; 895.0

C#CCC(=O)CCl

C#CCC(=[OH+])CCl: O; 795.7

C#CCC(=O)CN

C#CCC(=O)C[NH3+]: N; 908.8